Bond lengths and angles (computed, gas phase, atoms numbered as in the SMILES, hydrogens last):

C#C[C@@H](OC(=O)[C@H]1CC[C@@H]1C(C)(C)C)c1nnon1

bond,length (Å)
C1#C2,1.203
C2-C3,1.460
C3-O4,1.424
O4-C5,1.364
C5=O6,1.204
C5-C7,1.491
C7-C8,1.545
C8-C9,1.543
C9-C10,1.546
C10-C11,1.527
C11-C12,1.528
C11-C13,1.527
C11-C14,1.528
C3-C15,1.501
C15:N16,1.379
N16:N17,1.254
N17:O18,1.391
O18:N19,1.357
C10-C7,1.562
N19:C15,1.295

angle,value (degrees)
C1-C2-C3,178.4
C2-C3-O4,108.1
C2-C3-C15,110.9
O4-C3-C15,110.2
C3-O4-C5,114.0
O4-C5-O6,122.0
O4-C5-C7,111.6
O6-C5-C7,126.3
C5-C7-C8,120.5
C5-C7-C10,116.6
C8-C7-C10,87.8
C7-C8-C9,88.8
C8-C9-C10,88.4
C9-C10-C11,121.3

C#C[C@@H](OC(=O)[C@H]1CC[C@H]1C(C)(C)C)c1nnon1

bond,length (Å)
C1#C2,1.203
C2-C3,1.460
C3-O4,1.424
O4-C5,1.364
C5=O6,1.203
C5-C7,1.495
C7-C8,1.545
C8-C9,1.543
C9-C10,1.543
C10-C11,1.529
C11-C12,1.528
C11-C13,1.530
C11-C14,1.529
C3-C15,1.500
C15:N16,1.379
N16:N17,1.254
N17:O18,1.390
O18:N19,1.357
C10-C7,1.572
N19:C15,1.295

angle,value (degrees)
C1-C2-C3,178.2
C2-C3-O4,108.1
C2-C3-C15,111.0
O4-C3-C15,110.6
C3-O4-C5,114.0
O4-C5-O6,122.1
O4-C5-C7,110.8
O6-C5-C7,127.1
C5-C7-C8,111.5
C5-C7-C10,115.0
C8-C7-C10,86.9
C7-C8-C9,89.3
C8-C9-C10,88.0
C9-C10-C11,122.4

C#C[C@@H](OC(F)F)[C@@H]1CCCCCC[C@H]1[N+](=O)[O-]

bond,length (Å)
C1#C2,1.204
C2-C3,1.464
C3-O4,1.433
O4-C5,1.363
C5-F6,1.337
C5-F7,1.352
C3-C8,1.537
C8-C9,1.531
C9-C10,1.526
C10-C11,1.529
C11-C12,1.537
C12-C13,1.529
C13-C14,1.530
C14-C15,1.529
C15-N16,1.510
N16=O17,1.226
N16-O18,1.219
C15-C8,1.535

angle,value (degrees)
C1-C2-C3,178.4
C2-C3-O4,111.3
C2-C3-C8,112.0
O4-C3-C8,108.4
C3-O4-C5,114.4
O4-C5-F6,106.6
O4-C5-F7,111.0
F6-C5-F7,107.5
C3-C8-C9,113.9
C3-C8-C15,109.8
C9-C8-C15,114.3
C8-C9-C10,119.0
C9-C10-C11,116.5
C10-C11-C12,114.7

C#C[C@@H](OC)[Si@@](C)(CO)c1cccc(C#N)n1

bond,length (Å)
C1#C2,1.207
C2-C3,1.463
C3-O4,1.425
O4-C5,1.417
C3-Si6,1.901
Si6-C7,1.858
Si6-C8,1.875
C8-O9,1.430
Si6-C10,1.892
C10:C11,1.401
C11:C12,1.386
C12:C13,1.388
C13:C14,1.391
C14-C15,1.443
C15#N16,1.157
C14:N17,1.339
N17:C10,1.348

angle,value (degrees)
C1-C2-C3,176.8
C2-C3-O4,112.8
C2-C3-Si6,109.9
O4-C3-Si6,106.2
C3-O4-C5,112.5
C3-Si6-C7,108.9
C3-Si6-C8,109.0
C3-Si6-C10,106.3
C7-Si6-C8,114.6
C7-Si6-C10,110.3
C8-Si6-C10,107.4
Si6-C8-O9,110.4
Si6-C10-C11,122.7
Si6-C10-N17,116.1

C#C[C@@H](OC)[Si@](C)(CO)c1cccc(C#N)n1

bond,length (Å)
C1#C2,1.207
C2-C3,1.461
C3-O4,1.430
O4-C5,1.419
C3-Si6,1.905
Si6-C7,1.854
Si6-C8,1.880
C8-O9,1.432
Si6-C10,1.881
C10:C11,1.399
C11:C12,1.389
C12:C13,1.387
C13:C14,1.393
C14-C15,1.444
C15#N16,1.157
C14:N17,1.336
N17:C10,1.347

angle,value (degrees)
C1-C2-C3,177.0
C2-C3-O4,112.2
C2-C3-Si6,111.0
O4-C3-Si6,105.7
C3-O4-C5,112.7
C3-Si6-C7,110.3
C3-Si6-C8,106.6
C3-Si6-C10,105.2
C7-Si6-C8,113.7
C7-Si6-C10,110.5
C8-Si6-C10,110.0
Si6-C8-O9,112.5
Si6-C10-C11,124.7
Si6-C10-N17,113.4

C#C[C@@H](OC)c1cc(C(=O)CC)c(/C=N/c2cnnnc2)[nH]1

bond,length (Å)
C1#C2,1.204
C2-C3,1.469
C3-O4,1.417
O4-C5,1.421
C3-C6,1.502
C6:C7,1.377
C7:C8,1.421
C8-C9,1.475
C9=O10,1.218
C9-C11,1.512
C11-C12,1.517
C8:C13,1.395
C13-C14,1.441
C14=N15,1.286
N15-C16,1.395
C16:C17,1.388
C17:N18,1.334
N18:N19,1.321
N19:N20,1.326
N20:C21,1.331
C13:N22,1.362
N22:C6,1.362
C21:C16,1.388

angle,value (degrees)
C1-C2-C3,179.5
C2-C3-O4,113.3
C2-C3-C6,111.0
O4-C3-C6,110.9
C3-O4-C5,113.7
C3-C6-C7,132.5
C3-C6-N22,119.5
C7-C6-N22,108.1
C6-C7-C8,107.3
C7-C8-C9,127.4
C7-C8-C13,106.9
C9-C8-C13,125.7
C8-C9-O10,121.5
C8-C9-C11,116.9